## Calculated isomers (isolated molecules, 298.15 K)

### C9H19NO (±0.02 eV)

| isomer | relative enthalpy (eV) |
| --- | --- |
| CC(C)[C@@H](CC(C)(C)C)N=O | 2.787 |
| CC(C)[C@@H]1C[C@@H](N(C)C)CO1 | 1.590 |
| CO[C@@H]1CCC[C@H](CN)CC1 | 1.464 |
| CC[C@@H]1CN(C(C)C)CCO1 | 1.389 |
| CC(C)(C)N1CCC[C@@H]1CO | 1.168 |
| CC(C)(C)[C@@H]1CCN(CO)C1 | 1.144 |
| NC[C@@H]1CCCCC[C@@H]1CO | 1.086 |
| CC[C@@H]1CCCC[C@H]1NCO | 0.882 |
| CC(C)(C)[C@@H]1CCC[C@H](O)N1 | 0.592 |
| CC(=O)N[C@@H](C)CCC(C)C | 0.115 |
| CC(=O)N[C@@H](C)CC(C)(C)C | 0.090 |
| CC(C)(C)CCCCC(N)=O | 0.000 |

### C8H16BrN (±0.009 eV)

| isomer | relative enthalpy (eV) |
| --- | --- |
| CN(C)[C@@H]1CCC[C@H](Br)C1 | 0.009 |
| CN(C)[C@@H]1CCC[C@@H](Br)C1 | 0.000 |

### C7H10O2S (±0.009 eV)

| isomer | relative enthalpy (eV) |
| --- | --- |
| C=C(/C=C\CC(=O)O)SC | 0.103 |
| C=C(/C=C/CC(=O)O)SC | 0.000 |

### C9H12N4O5S2 (±0.013 eV)

| isomer | relative enthalpy (eV) |
| --- | --- |
| NS(=O)(=O)c1coc([N+](=O)[O-])c1/C=N\[C@@H]1CNCSC1 | 0.358 |
| NS(=O)(=O)c1coc([N+](=O)[O-])c1/C=N/[C@@H]1CNCSC1 | 0.000 |